Distorted molecules: calculated forces (hartree/bohr, ±0.00018) and positions (bohr); atoms in the order of the SMILES, hydrogens last

NBCO

Energy above the relaxed shape: 0.0092 hartree

atom Fx Fy Fz x y z
N1 -0.0015 -0.0045 -0.0022 0.351 -2.515 -1.540
B2 0.0084 -0.0083 -0.0105 -0.659 -0.104 -1.577
C3 -0.0707 0.0243 0.0306 -0.118 1.570 0.740
O4 0.0173 -0.0116 0.0065 1.086 0.297 2.716
H5 0.0005 0.0002 -0.0009 1.292 -3.143 -0.012
H6 -0.0010 -0.0009 0.0009 0.217 -3.750 -2.971
H7 -0.0006 0.0010 0.0018 -1.775 0.632 -3.392
H8 0.0348 -0.0118 -0.0196 -2.156 2.213 1.532
H9 0.0137 0.0103 -0.0042 0.681 3.370 0.269
H10 -0.0009 0.0012 -0.0026 1.265 1.370 4.161

CC(=O)CNC(=O)Nc1ccncc1

Energy above the relaxed shape: 0.0658 hartree

atom Fx Fy Fz x y z
C1 -0.0381 -0.0286 0.0705 2.042 -8.039 -4.714
C2 -0.0045 0.0444 0.0093 2.017 -5.386 -4.100
O3 0.0092 0.0034 -0.0102 3.254 -3.826 -5.222
C4 -0.0422 -0.0463 -0.0419 0.362 -4.396 -1.899
N5 0.0136 0.0519 -0.0038 0.410 -1.764 -1.873
C6 -0.0613 -0.0902 0.0727 -0.391 -0.408 0.161
O7 0.0493 0.0537 -0.0668 -1.586 -1.633 1.982
N8 0.0189 -0.0053 -0.0312 -0.028 2.098 0.110
C9 -0.0239 0.0210 0.0309 -0.629 3.823 1.906
C10 -0.0158 0.0462 0.0241 -0.123 6.392 1.350
C11 0.0129 -0.0603 0.0399 -0.950 8.330 3.061
N12 0.0284 0.0695 -0.0813 -1.974 7.659 5.607
C13 -0.0096 -0.0571 -0.0140 -2.413 5.321 5.933
C14 0.0050 0.0524 0.0233 -1.883 3.262 4.143
H15 -0.0235 0.0036 -0.0061 0.269 -8.785 -5.298
H16 0.0054 0.0024 -0.0152 2.239 -9.013 -2.839
H17 0.0504 -0.0090 -0.0384 3.289 -8.743 -5.973
H18 0.0277 0.0213 -0.0005 -1.644 -5.275 -2.203
H19 0.0170 -0.0077 0.0293 0.807 -5.268 -0.178
H20 -0.0083 -0.0187 0.0047 1.627 -0.847 -3.083
H21 -0.0011 0.0018 0.0052 0.730 2.770 -1.511
H22 -0.0080 -0.0057 0.0117 0.843 6.967 -0.413
H23 -0.0071 -0.0052 -0.0005 -0.418 10.298 2.807
H24 0.0099 -0.0090 -0.0090 -3.425 4.943 7.716
H25 -0.0042 -0.0282 -0.0024 -2.374 1.473 4.802

CC(C)(C)[C@H]1O[C@@H]1S(C)(=O)=O

Energy above the relaxed shape: 0.0349 hartree

atom Fx Fy Fz x y z
C1 0.0243 -0.0013 -0.0432 0.902 -3.043 2.814
C2 -0.0289 -0.0058 -0.0411 -1.230 -2.307 1.071
C3 0.0729 -0.0185 0.0267 -1.483 -4.198 -1.166
C4 0.0327 0.0386 -0.0041 -3.826 -2.350 2.449
C5 0.0064 0.0072 0.0372 -0.970 0.223 -0.283
O6 0.0031 -0.0147 -0.0295 -0.329 2.418 1.412
C7 0.0435 -0.0239 0.0429 1.368 1.593 -0.555
S8 -0.0707 0.0476 0.0434 1.887 3.659 -3.047
C9 -0.0023 -0.0011 -0.0322 3.158 6.304 -1.465
O10 0.0081 0.0019 -0.0089 -0.620 4.335 -3.853
O11 0.0513 -0.0321 -0.0478 3.662 2.667 -4.676
H12 0.0036 0.0028 0.0163 1.218 -1.517 4.100
H13 -0.0265 -0.0015 0.0256 2.691 -3.248 1.560
H14 0.0060 0.0050 0.0043 0.423 -4.858 3.668
H15 0.0083 -0.0033 0.0000 -1.832 -6.069 -0.370
H16 -0.0328 0.0002 0.0200 0.334 -4.254 -2.399
H17 -0.0427 0.0187 -0.0363 -3.055 -3.886 -2.226
H18 -0.0061 -0.0039 0.0046 -3.656 -0.916 3.925
H19 -0.0031 -0.0069 -0.0021 -5.344 -1.741 1.213
H20 -0.0113 -0.0206 0.0087 -4.040 -4.160 3.251
H21 -0.0141 -0.0005 -0.0053 -2.351 0.750 -1.650
H22 -0.0254 0.0115 -0.0106 3.208 0.739 0.176
H23 0.0080 0.0005 -0.0117 3.313 7.762 -2.884
H24 -0.0137 0.0009 0.0303 1.737 7.057 -0.307
H25 0.0092 -0.0006 0.0125 4.971 5.851 -0.720

O=C1OC[C@H](Oc2ccccc2)[C@H]1C1CC1

Energy above the relaxed shape: 0.0515 hartree

atom Fx Fy Fz x y z
O1 0.0002 -0.0005 0.0001 3.402 -3.611 -4.219
C2 0.0001 0.0004 -0.0003 2.457 -1.640 -3.649
O3 -0.0004 0.0001 0.0003 3.221 0.586 -4.660
C4 0.0000 0.0001 -0.0003 1.718 2.625 -3.701
C5 0.0001 -0.0003 -0.0001 0.461 1.639 -1.315
O6 0.0028 0.0010 0.0011 2.131 2.172 0.708
C7 0.0072 0.0036 -0.0188 1.296 1.712 3.108
C8 0.0015 0.0004 0.0016 3.032 2.225 5.024
C9 0.0171 0.0056 0.0102 2.357 1.861 7.526
C10 0.0810 0.0261 0.0533 -0.046 0.981 8.151
C11 -0.2114 -0.0774 0.0420 -1.382 0.606 6.147
C12 0.0466 0.0204 -0.0761 -1.106 0.822 3.706
C13 -0.0004 -0.0003 0.0003 0.271 -1.192 -1.841
C14 0.0001 0.0001 -0.0003 -2.233 -1.895 -3.038
C15 0.0000 0.0001 0.0001 -2.534 -4.267 -4.557
C16 -0.0003 -0.0001 0.0000 -2.635 -1.739 -5.853
H17 0.0001 -0.0001 0.0001 0.322 3.143 -5.122
H18 0.0000 0.0000 0.0000 2.961 4.208 -3.305
H19 -0.0002 0.0002 0.0000 -1.369 2.534 -0.994
H20 -0.0001 0.0000 0.0000 4.885 2.905 4.508
H21 0.0025 0.0009 -0.0007 3.714 2.266 8.999
H22 -0.0057 -0.0017 -0.0051 -0.565 0.697 10.103
H23 0.0618 0.0228 -0.0150 -3.625 -0.223 6.690
H24 -0.0028 -0.0013 0.0076 -2.473 0.392 2.255
H25 0.0000 0.0000 0.0001 0.584 -2.301 -0.135
H26 0.0000 -0.0001 0.0000 -3.841 -1.369 -1.886
H27 0.0000 0.0000 -0.0001 -4.278 -5.300 -4.339
H28 0.0001 0.0000 -0.0001 -0.865 -5.399 -4.856
H29 -0.0001 0.0000 0.0001 -1.039 -1.235 -7.026
H30 0.0003 0.0000 0.0001 -4.440 -1.063 -6.520

N=C(O)CCC(=O)O

Energy above the relaxed shape: 0.1897 hartree

atom Fx Fy Fz x y z
N1 0.0002 -0.0990 -0.1134 2.147 -1.173 4.645
C2 -0.0147 -0.0887 0.1928 1.950 -1.190 1.917
O3 -0.0333 0.1373 -0.0441 2.085 -3.757 0.710
C4 0.1324 0.0260 0.0345 1.148 1.226 0.936
C5 -0.1093 -0.1481 0.0148 -1.146 1.960 -0.024
C6 0.0428 0.0270 -0.1170 -1.850 0.271 -2.206
O7 -0.0238 0.0023 0.0622 -0.368 -0.976 -3.595
O8 -0.0120 0.0162 0.0603 -3.962 1.069 -3.383
H9 0.0021 0.0856 0.0037 2.294 -3.522 4.843
H10 0.0189 -0.0642 0.0176 1.431 -2.716 -0.910
H11 -0.0248 -0.0218 0.0030 2.112 2.716 2.148
H12 0.0247 0.0213 -0.0612 2.634 1.220 -0.341
H13 -0.0178 0.0880 -0.0195 -1.347 3.735 -0.513
H14 0.0140 0.0404 0.0002 -2.688 1.028 1.232
H15 0.0005 -0.0221 -0.0339 -4.131 0.224 -4.910

O=C(O)CCC[C@H](Br)c1ccncc1

Energy above the relaxed shape: 0.0137 hartree

atom Fx Fy Fz x y z
O1 0.0474 0.0250 0.0221 4.030 -2.459 -2.353
C2 -0.0731 -0.0321 0.0085 2.489 -3.407 -3.632
O3 0.0182 0.0102 -0.0218 2.329 -3.265 -6.119
C4 0.0233 -0.0135 -0.0155 0.176 -4.818 -2.526
C5 0.0243 0.0392 -0.0104 -2.210 -3.245 -2.495
C6 0.0079 -0.0080 -0.0035 -1.794 -0.632 -1.232
C7 0.0249 0.0013 -0.0208 -0.651 -0.731 1.439
Br8 -0.0120 -0.0105 0.0111 -2.735 -2.619 3.669
C9 0.0195 -0.0214 -0.0054 -0.187 1.894 2.408
C10 0.0002 0.0392 0.0155 -2.120 3.406 3.168
C11 -0.0090 -0.0186 -0.0064 -1.523 5.904 3.994
N12 0.0054 -0.0141 -0.0082 0.798 6.834 4.079
C13 0.0134 0.0188 0.0101 2.639 5.237 3.271
C14 -0.0406 0.0171 0.0056 2.326 2.791 2.457
H15 -0.0076 -0.0042 -0.0024 3.799 -2.278 -6.639
H16 0.0001 0.0027 0.0022 -0.140 -6.501 -3.693
H17 -0.0061 0.0036 0.0019 0.795 -5.488 -0.679
H18 -0.0234 -0.0166 0.0138 -3.624 -4.214 -1.514
H19 0.0011 -0.0049 0.0045 -2.851 -2.858 -4.430
H20 -0.0099 0.0036 0.0008 -3.561 0.370 -1.125
H21 -0.0020 -0.0075 0.0068 -0.559 0.571 -2.425
H22 -0.0138 0.0078 -0.0003 1.179 -1.764 1.397
H23 -0.0032 -0.0031 -0.0021 -4.049 2.779 3.269
H24 0.0001 0.0005 0.0012 -3.035 7.145 4.590
H25 -0.0023 -0.0014 -0.0015 4.531 6.032 3.386
H26 0.0172 -0.0132 -0.0058 3.848 1.685 1.829

COC/C(COC(F)(F)F)=N\O

Energy above the relaxed shape: 0.0085 hartree

atom Fx Fy Fz x y z
C1 -0.0146 -0.0102 -0.0214 -4.292 1.703 2.532
O2 -0.0035 0.0126 0.0030 -2.647 0.543 0.759
C3 0.0108 0.0144 0.0282 -1.021 -1.164 1.938
C4 0.0076 -0.0093 -0.0240 0.845 -2.125 0.105
C5 0.0016 -0.0015 0.0151 1.349 -0.683 -2.306
O6 -0.0065 -0.0069 -0.0325 2.621 1.637 -1.472
C7 -0.0011 -0.0104 0.0294 2.783 3.364 -3.397
F8 -0.0120 0.0016 -0.0007 0.562 4.190 -4.188
F9 0.0087 0.0086 -0.0058 4.021 5.288 -2.431
F10 0.0088 -0.0021 -0.0020 3.945 2.478 -5.429
N11 0.0079 0.0149 -0.0200 2.069 -4.201 0.349
O12 0.0049 -0.0275 0.0238 1.534 -5.381 2.560
H13 0.0003 0.0035 -0.0077 -5.526 2.978 1.528
H14 -0.0030 -0.0085 0.0077 -5.515 0.304 3.367
H15 0.0181 0.0071 0.0139 -3.392 2.764 3.973
H16 -0.0101 -0.0063 -0.0135 0.057 -0.235 3.539
H17 -0.0028 -0.0068 0.0015 -2.064 -2.705 2.792
H18 0.0002 0.0008 -0.0022 -0.446 -0.164 -3.156
H19 -0.0025 0.0085 0.0100 2.506 -1.810 -3.629
H20 -0.0127 0.0174 -0.0027 2.642 -6.871 2.576

Nc1ccc(CC(=O)NCCF)cc1

Energy above the relaxed shape: 0.3872 hartree

atom Fx Fy Fz x y z
N1 -0.0838 -0.1036 -0.0980 -5.983 -4.032 -3.362
C2 -0.0078 0.0230 0.2135 -3.665 -3.783 -2.563
C3 0.1242 0.0105 0.0137 -3.608 -3.490 0.216
C4 -0.0355 -0.0150 -0.2574 -0.842 -2.990 1.566
C5 -0.2429 -0.0545 -0.0751 1.440 -2.443 -0.152
C6 0.1779 0.0583 0.0273 3.426 -1.480 0.984
C7 -0.0166 0.0468 -0.0787 3.757 1.427 1.689
O8 -0.0288 -0.0296 0.0172 5.750 2.507 2.179
N9 0.0981 -0.1358 0.0349 1.716 2.982 0.540
C10 0.0537 0.1626 -0.0080 1.507 5.361 0.971
C11 0.1379 0.1313 -0.0258 0.565 5.981 3.672
F12 -0.0772 -0.0405 0.0253 -1.735 5.465 4.012
C13 0.0989 0.0196 0.1406 0.726 -2.569 -3.217
C14 -0.0331 -0.0397 -0.1820 -1.516 -3.387 -3.696
H15 0.0295 0.0462 -0.0455 -7.007 -5.461 -2.141
H16 -0.0279 0.0317 0.0673 -5.655 -4.976 -5.396
H17 -0.0109 -0.0024 -0.0104 -5.049 -3.685 1.646
H18 0.0053 0.0156 0.1412 -0.883 -2.746 3.333
H19 0.0161 -0.0015 -0.0090 3.703 -2.446 2.805
H20 -0.0271 0.0050 0.0557 5.134 -1.724 -0.634
H21 -0.0764 -0.0573 -0.0271 0.314 2.118 -0.033
H22 -0.0008 -0.0116 0.0218 0.503 6.385 -0.613
H23 -0.0562 -0.0037 0.0285 3.725 6.117 0.529
H24 -0.0461 -0.0066 -0.0046 2.260 5.390 4.937
H25 -0.0023 -0.0735 -0.0080 0.750 8.583 3.916
H26 -0.0020 -0.0016 -0.0119 2.352 -2.276 -4.384
H27 0.0338 0.0263 0.0545 -2.192 -4.071 -6.059